# Reaction thermochemistry (calculated, gas phase, 298.15 K, ±0.03 eV)

reaction: type | reaction enthalpy (eV) | ΔG (eV)
C#CCCC(=O)C(C)=O + chlorine (ClCl) = C#CCC(Cl)C(=O)C(C)=O + hydrogen chloride (Cl): chlorination of a saturated carbon | -1.135 | -1.094
C#CCCC(=O)C(C)=O + water (O) = C#CCCC(O)(O)C(C)=O: hydration of the carbonyl group | -0.359 | 0.165
C=C(C)CC(=O)C(=O)CCC#N + hydrogen chloride (Cl) = CC(C)(Cl)CC(=O)C(=O)CCC#N: addition of hydrogen chloride to the C=C bond | -0.742 | -0.237
C=C(C)CC(=O)C(=O)CCC#N + hydrogen ([H][H]) = C=C(C)CC(O)C(=O)CCC#N: hydrogenation of the C=O bond | -0.850 | -0.437